Bonds broken and formed (calculated, isolated molecules, 298.15 K, bond dissociation enthalpies in kcal/mol, ±0.6 kcal/mol):

CS(=O)(=O)CNC(=O)NCS(C)(=O)=O + Cl → CS(=O)(=O)CNC(=O)NCS(=O)(=O)CCl + [H][H]
Broken: C-H in CS(=O)(=O)CNC(=O)NCS(C)(=O)=O 104.4, Cl-H in Cl 103.0
Formed: C-Cl in CS(=O)(=O)CNC(=O)NCS(=O)(=O)CCl 80.7, H-H in [H][H] 104.1
ΔH = 207.4 - 184.8 = 22.6 kcal/mol

CSCNC(=O)NCC#N + N → CSCNC(=O)NCN + C#N
Broken: C-C in CSCNC(=O)NCC#N 110.9, N-H in N 107.2
Formed: C-N in CSCNC(=O)NCN 83.8, C-H in C#N 126.3
ΔH = 218.1 - 210.1 = 8.0 kcal/mol